Electron affinities of radicals (calculated, isolated molecules, 298.15 K, machine-learned potential, ±0.6 kcal/mol)

radical	anion	electron affinity (kcal/mol)
C=CO[C](C=Cc1ccncc1)S(C)(=O)=O	C=CO[C-](C=Cc1ccncc1)S(C)(=O)=O	58.9
[CH2]S(=O)(=O)C(C=Cc1ccncc1)OC=C	C=COC(C=Cc1ccncc1)S([CH2-])(=O)=O	64.9
C=CO[C](C=O)C=Cc1ccc(C#N)cc1	C=CO[C-](C=O)C=Cc1ccc(C#N)cc1	60.6